Computed bond dissociation enthalpies of CC(=O)Oc1cscc1F (gas phase, 298.15 K, ±0.5 kcal/mol)

bond: radicals formed, bond dissociation enthalpy (kcal/mol)
C-O: C[C]=O + [O]c1cscc1F, 72.8
C-C: [CH3] + O=[C]Oc1cscc1F, 95.3
C-H: [CH2]C(=O)Oc1cscc1F + [H], 98.2
C-O: CC([O])=O + Fc1[c]csc1, 100.8
C-H: CC(=O)Oc1[c]scc1F + [H], 118.0
C-H: CC(=O)Oc1cs[c]c1F + [H], 120.2
C-F: CC(=O)Oc1[c]csc1 + [F], 124.8